Conformers, computed (isolated molecules, atoms numbered as in the SMILES, hydrogens last, from a machine-learned potential, ±0.4 kJ/mol)

**C=C[C@H](S/C=C/O)N(C)C**

conformer	shape	relative energy (kJ/mol)
1	C1-C2-C3-S4 -109°; C2-C3-S4-C5 68°; C3-S4-C5-C6 109°; C5-C6-O7-H17 0°; C2-C3-N8-C9 64°	0.0
2	C1-C2-C3-S4 -127°; C2-C3-S4-C5 177°; C3-S4-C5-C6 -117°; C5-C6-O7-H17 0°; C2-C3-N8-C9 51°	1.3
3	C1-C2-C3-S4 -108°; C2-C3-S4-C5 70°; C3-S4-C5-C6 113°; C5-C6-O7-H17 -1°; C2-C3-N8-C9 -51°	1.8
4	C1-C2-C3-S4 -131°; C2-C3-S4-C5 166°; C3-S4-C5-C6 84°; C5-C6-O7-H17 0°; C2-C3-N8-C9 49°	4.4
5	C1-C2-C3-S4 -108°; C2-C3-S4-C5 -53°; C3-S4-C5-C6 -85°; C5-C6-O7-H17 179°; C2-C3-N8-C9 -49°	9.7

**C=C[C@H](S/C=C\O)N(C)C**

conformer	shape	relative energy (kJ/mol)
1	C1-C2-C3-S4 -110°; C2-C3-S4-C5 -48°; C3-S4-C5-C6 -50°; C5-C6-O7-H17 8°; C2-C3-N8-C9 -170°; hydrogen bond O7-H···N8 1.73 Å	0.0
2	C1-C2-C3-S4 144°; C2-C3-S4-C5 -46°; C3-S4-C5-C6 -117°; C5-C6-O7-H17 -1°; C2-C3-N8-C9 72°	10.0
3	C1-C2-C3-S4 -106°; C2-C3-S4-C5 -44°; C3-S4-C5-C6 97°; C5-C6-O7-H17 0°; C2-C3-N8-C9 68°	12.2
4	C1-C2-C3-S4 -106°; C2-C3-S4-C5 76°; C3-S4-C5-C6 -103°; C5-C6-O7-H17 2°; C2-C3-N8-C9 -173°	14.5

**C=C[C@H](S/C=C/O)[N+](=O)[O-]**

conformer	shape	relative energy (kJ/mol)
1	C1-C2-C3-S4 -115°; C2-C3-S4-C5 -172°; C3-S4-C5-C6 103°; C5-C6-O7-H17 3°; C2-C3-N8-O9 52°	0.0
2	C1-C2-C3-S4 -116°; C2-C3-S4-C5 -50°; C3-S4-C5-C6 108°; C5-C6-O7-H17 0°; C2-C3-N8-O9 -132°	0.3
3	C1-C2-C3-S4 -115°; C2-C3-S4-C5 -176°; C3-S4-C5-C6 100°; C5-C6-O7-H17 176°; C2-C3-N8-O9 -128°	2.9
4	C1-C2-C3-S4 -116°; C2-C3-S4-C5 -48°; C3-S4-C5-C6 110°; C5-C6-O7-H17 -180°; C2-C3-N8-O9 50°	6.3
5	C1-C2-C3-S4 -115°; C2-C3-S4-C5 73°; C3-S4-C5-C6 108°; C5-C6-O7-H17 0°; C2-C3-N8-O9 59°	9.8

17
C=C[C@H](S/C=C/O)[N+](=O)[O-] conformer 1, 0.0 kJ/mol
C -1.0745 2.4562 1.9510
C -1.1430 1.7252 0.8412
C -0.2840 0.5259 0.6308
S 0.8354 0.8288 -0.7641
C 1.5519 -0.7545 -0.9592
C 1.1405 -1.5372 -1.9649
O 1.6313 -2.7531 -2.2718
N -1.1391 -0.6802 0.3138
O -1.9588 -0.5804 -0.5815
O -0.9192 -1.6857 0.9702
H -1.6890 3.3351 2.0757
H -0.4019 2.1967 2.7570
H -1.8114 1.9776 0.0293
H 0.2678 0.2431 1.5217
H 2.3371 -1.0655 -0.2802
H 0.3535 -1.2317 -2.6394
H 2.3032 -3.0003 -1.6297

17
C=C[C@H](S/C=C/O)[N+](=O)[O-] conformer 2, 0.3 kJ/mol
C -1.9030 1.7348 -0.5014
C -0.8038 0.9839 -0.5070
C -0.8152 -0.4188 -1.0023
S -0.4222 -1.6718 0.2511
C 1.0506 -1.0490 0.9610
C 1.0239 -0.5443 2.1992
O 2.0950 -0.1173 2.9006
N 0.1521 -0.5741 -2.1533
O -0.2536 -1.1428 -3.1509
O 1.2811 -0.1349 -1.9917
H -1.8852 2.7441 -0.1183
H -2.8465 1.3587 -0.8735
H 0.1411 1.3566 -0.1387
H -1.7820 -0.7064 -1.4056
H 1.9728 -1.1438 0.4012
H 0.1054 -0.4442 2.7592
H 2.8897 -0.2308 2.3707

17
C=C[C@H](S/C=C/O)[N+](=O)[O-] conformer 3, 2.9 kJ/mol
C -1.4628 -1.0057 -2.8195
C -1.2750 -0.1206 -1.8439
C -0.2362 -0.3140 -0.7929
S -1.0368 -0.5264 0.8190
C 0.3650 -0.6119 1.8630
C 0.7251 0.4780 2.5473
O 1.7656 0.4559 3.4098
N 0.6704 0.8966 -0.7309
O 1.8686 0.6810 -0.8048
O 0.1533 1.9908 -0.5855
H -2.2367 -0.8634 -3.5586
H -0.8520 -1.8947 -2.8981
H -1.8818 0.7704 -1.7546
H 0.4310 -1.1427 -1.0090
H 0.9072 -1.5420 1.9621
H 0.1882 1.4126 2.4361
H 1.9070 1.3361 3.7606

17
C=C[C@H](S/C=C/O)[N+](=O)[O-] conformer 4, 6.3 kJ/mol
C 2.2517 0.6892 -1.0149
C 1.1855 0.6014 -0.2230
C 1.0461 -0.4780 0.7912
S -0.3316 -1.6222 0.4994
C -1.6670 -0.5409 0.1705
C -2.1610 -0.4862 -1.0688
O -3.2618 0.2498 -1.3563
N 0.8883 0.1223 2.1699
O 0.0518 1.0026 2.2987
O 1.5918 -0.3278 3.0570
H 2.3282 1.4665 -1.7605
H 3.0703 -0.0141 -0.9418
H 0.3669 1.3036 -0.2909
H 1.9326 -1.1025 0.8561
H -2.1182 0.0087 0.9843
H -1.7056 -1.0363 -1.8832
H -3.4679 0.1636 -2.2876

**C=C[C@H](S/C=C\O)[N+](=O)[O-]**

conformer	shape	relative energy (kJ/mol)
1	C1-C2-C3-S4 -118°; C2-C3-S4-C5 -19°; C3-S4-C5-C6 -88°; C5-C6-O7-H17 10°; C2-C3-N8-O9 -98°; hydrogen bond O7-H···O10 1.92 Å	0.0
2	C1-C2-C3-S4 -118°; C2-C3-S4-C5 -51°; C3-S4-C5-C6 100°; C5-C6-O7-H17 0°; C2-C3-N8-O9 -135°	0.4
3	C1-C2-C3-S4 -119°; C2-C3-S4-C5 171°; C3-S4-C5-C6 -101°; C5-C6-O7-H17 -1°; C2-C3-N8-O9 41°	3.4
4	C1-C2-C3-S4 -114°; C2-C3-S4-C5 -172°; C3-S4-C5-C6 -53°; C5-C6-O7-H17 174°; C2-C3-N8-O9 55°	18.4
5	C1-C2-C3-S4 -119°; C2-C3-S4-C5 175°; C3-S4-C5-C6 -178°; C5-C6-O7-H17 -179°; C2-C3-N8-O9 -137°	21.7

17
C=C[C@H](S/C=C\O)[N+](=O)[O-] conformer 1, 0.0 kJ/mol
C 1.6858 1.9571 0.2503
C 0.8888 0.9504 -0.0987
C -0.5940 1.0355 0.0258
S -1.3465 -0.1708 1.1439
C -0.1607 -1.4501 1.3286
C -0.0802 -2.5010 0.4961
O -0.7310 -2.6764 -0.6522
N -1.1812 0.9136 -1.3813
O -1.4785 1.9548 -1.9317
O -1.2789 -0.1985 -1.8821
H 1.2867 2.8854 0.6352
H 2.7584 1.8703 0.1634
H 1.2856 0.0196 -0.4807
H -0.9110 2.0241 0.3446
H 0.4536 -1.4367 2.2150
H 0.5774 -3.3285 0.7278
H -1.1742 -1.8487 -0.9040

17
C=C[C@H](S/C=C\O)[N+](=O)[O-] conformer 2, 0.4 kJ/mol
C 2.3704 -0.1089 0.6353
C 1.1840 0.2797 0.1723
C 0.0440 0.5593 1.0854
S -1.3976 -0.5217 0.8454
C -1.6903 -0.4008 -0.8794
C -1.2700 -1.3702 -1.7047
O -0.5455 -2.4445 -1.3588
N -0.4138 1.9921 0.9436
O -0.6298 2.6088 1.9719
O -0.5546 2.4198 -0.1908
H 2.5560 -0.2121 1.6960
H 3.1839 -0.3361 -0.0373
H 0.9921 0.3926 -0.8856
H 0.3142 0.4516 2.1321
H -2.2623 0.4301 -1.2592
H -1.4987 -1.3493 -2.7607
H -0.3822 -2.3905 -0.4054

17
C=C[C@H](S/C=C\O)[N+](=O)[O-] conformer 3, 3.4 kJ/mol
C 0.2340 -1.6970 -2.3078
C 0.9561 -1.2671 -1.2759
C 0.3185 -0.6615 -0.0740
S 0.8866 1.0517 0.1279
C -0.1758 1.6123 1.4071
C -1.2427 2.3659 1.1049
O -1.6337 2.7177 -0.1297
N 0.6956 -1.4322 1.1737
O 1.8486 -1.8084 1.2835
O -0.1920 -1.5938 1.9967
H -0.8461 -1.6389 -2.3037
H 0.7084 -2.1180 -3.1815
H 2.0355 -1.3287 -1.2689
H -0.7661 -0.6914 -0.1052
H 0.0590 1.3839 2.4346
H -1.8923 2.7624 1.8717
H -0.9934 2.3431 -0.7533

17
C=C[C@H](S/C=C\O)[N+](=O)[O-] conformer 4, 18.4 kJ/mol
C -1.0322 -0.2388 2.8054
C -0.6661 -0.9667 1.7536
C -0.1056 -0.3456 0.5191
S -1.2620 -0.6139 -0.8428
C -0.3279 -0.0317 -2.2103
C 0.2525 1.1681 -2.2821
O 0.1494 2.0831 -1.2865
N 1.2296 -0.9882 0.1947
O 1.2687 -2.1986 0.0718
O 2.1793 -0.2292 0.0776
H -0.9242 0.8372 2.8113
H -1.4556 -0.7048 3.6825
H -0.7741 -2.0430 1.7356
H 0.1189 0.7085 0.6363
H -0.2085 -0.7140 -3.0371
H 0.8467 1.4448 -3.1430
H 0.7113 2.8329 -1.4861

**C=C[C@H](S/C=C\O)c1ccc(C#N)cc1**

conformer	shape	relative energy (kJ/mol)
1	C1-C2-C3-S4 -110°; C2-C3-S4-C5 64°; C3-S4-C5-C6 102°; C5-C6-O7-H22 1°; C2-C3-C8-C9 58°	0.0
2	C1-C2-C3-S4 -111°; C2-C3-S4-C5 -177°; C3-S4-C5-C6 -101°; C5-C6-O7-H22 -2°; C2-C3-C8-C9 -117°	1.2
3	C1-C2-C3-S4 1°; C2-C3-S4-C5 176°; C3-S4-C5-C6 -101°; C5-C6-O7-H22 -2°; C2-C3-C8-C9 50°	2.9

**C=C[C@H](S/C=C/O)c1ccc(N)cc1**

conformer	shape	relative energy (kJ/mol)
1	C1-C2-C3-S4 -109°; C2-C3-S4-C5 61°; C3-S4-C5-C6 112°; C5-C6-O7-H21 0°; C2-C3-C8-C9 -123°	0.0
2	C1-C2-C3-S4 125°; C2-C3-S4-C5 175°; C3-S4-C5-C6 -114°; C5-C6-O7-H21 0°; C2-C3-C8-C9 -107°	0.8
3	C1-C2-C3-S4 -107°; C2-C3-S4-C5 65°; C3-S4-C5-C6 -102°; C5-C6-O7-H21 0°; C2-C3-C8-C9 -120°	1.4
4	C1-C2-C3-S4 -120°; C2-C3-S4-C5 -75°; C3-S4-C5-C6 112°; C5-C6-O7-H21 0°; C2-C3-C8-C9 9°	3.2
5	C1-C2-C3-S4 -110°; C2-C3-S4-C5 180°; C3-S4-C5-C6 91°; C5-C6-O7-H21 176°; C2-C3-C8-C9 -128°	5.7